**Computed bonds broken and formed (gas phase, 298.15 K, bond dissociation enthalpies in kJ/mol, ±1.9 kJ/mol)**

COCC=C=CF + C -> CC + OCC=C=CF; broken C-O in COCC=C=CF 352, C-H in C 438; formed C-C in CC 377, O-H in OCC=C=CF 444; ΔH 790 - 821 = -31 kJ/mol